**Bond strengths (computed, gas phase, 298.15 K, ±2 kJ/mol)**

CCC(C)=S

bond	radicals formed	bond dissociation enthalpy (kJ/mol)
C-C	[CH3] + [CH2]C(C)=S	299.3
C-H	C[CH]C(C)=S + [H]	333.4
C-C	[CH2]C + C[C]=S	347.8
C-H	[CH2]C(=S)CC + [H]	349.0
C-C	CC[C]=S + [CH3]	350.0
C-H	[CH2]CC(C)=S + [H]	424.3

Nc1cnc(C=O)nc1

bond	radicals formed	bond dissociation enthalpy (kJ/mol)
C-H	Nc1cnc([C]=O)nc1 + [H]	387.0
N-H	[NH]c1cnc(C=O)nc1 + [H]	390.3
C-C	Nc1cn[c]nc1 + [CH]=O	392.2
C-H	Nc1[c]nc(C=O)nc1 + [H]	441.9
C-N	[NH2] + O=Cc1nc[c]cn1	447.5

C=CCC(F)CC(=C)C

bond	radicals formed	bond dissociation enthalpy (kJ/mol)
C-C	[CH2]C=C + C=C(C)C[CH]F	322.8
C-C	C=CC[CH]F + [CH2]C(=C)C	328.8
C-H	C=C[CH]C(F)CC(=C)C + [H]	364.9
C-H	[CH2]C(=C)CC(F)CC=C + [H]	368.8
C-H	C=CCC(F)[CH]C(=C)C + [H]	370.4
C-H	C=CC[C](F)CC(=C)C + [H]	409.1
C-C	C=[C]CC(F)CC=C + [CH3]	414.6
C-C	[CH2]C(F)CC=C + C=[C]C	417.2
C-C	[CH]=C + [CH2]C(F)CC(=C)C	425.1
C-H	C=[C]CC(F)CC(=C)C + [H]	452.0
C-H	[CH]=CCC(F)CC(=C)C + [H]	465.0
C-H	[CH]=C(C)CC(F)CC=C + [H]	467.9
C-F	C=CC[CH]CC(=C)C + [F]	479.4

N#CC=CS

bond	radicals formed	bond dissociation enthalpy (kJ/mol)
S-H	N#CC=C[S] + [H]	352.7
C-S	[CH]=CC#N + [SH]	382.0
C-H	N#C[C]=CS + [H]	452.8
C-H	N#CC=[C]S + [H]	455.0
C-C	[C]#N + [CH]=CS	561.2

CCC(N)NC(=O)c1ccccc1

bond	radicals formed	bond dissociation enthalpy (kJ/mol)
C-N	CC[CH]NC(=O)c1ccccc1 + [NH2]	349.5
C-C	[CH2]C + N[CH]NC(=O)c1ccccc1	349.7
C-C	[CH3] + [CH2]C(N)NC(=O)c1ccccc1	377.7
C-N	CC[CH]N + [NH]C(=O)c1ccccc1	385.8
C-H	CC[C](N)NC(=O)c1ccccc1 + [H]	388.6
C-N	CCC([NH])N + O=[C]c1ccccc1	406.5
C-H	C[CH]C(N)NC(=O)c1ccccc1 + [H]	416.9
C-H	[CH2]CC(N)NC(=O)c1ccccc1 + [H]	420.2
C-C	CCC(N)N[C]=O + [c]1ccccc1	421.6
N-H	CCC([NH])NC(=O)c1ccccc1 + [H]	424.4
N-H	CCC(N)[N]C(=O)c1ccccc1 + [H]	437.7
C-H	CCC(N)NC(=O)c1[c]cccc1 + [H]	461.8
C-H	CCC(N)NC(=O)c1c[c]ccc1 + [H]	471.4
C-H	CCC(N)NC(=O)c1cc[c]cc1 + [H]	472.4